# Calculated conformers (gas phase, atoms numbered as in the SMILES, hydrogens last, ±0.4 kJ/mol)

## C[P@@](CCl)/C(=N\O)[C@@]1(B(O)O)[C@@H](CO)[C@@H](CCO)N1C(C)(C)C

conformer  shape                                                                                                                           energy above the lowest (kJ/mol)
1          C1-P2-C3-Cl4 -83°; C1-P2-C5-N6 -59°; C5-N6-O7-H29 179°; P2-C5-C8-B9 -47°; C5-C8-B9-O10 145°; hydrogen bond O14-H···O18 1.86 Å   0.00
2          C1-P2-C3-Cl4 -72°; C1-P2-C5-N6 -36°; C5-N6-O7-H29 -178°; P2-C5-C8-B9 163°; C5-C8-B9-O10 116°; hydrogen bond O18-H···O14 1.87 Å  22.59
3          C1-P2-C3-Cl4 -79°; C1-P2-C5-N6 -99°; C5-N6-O7-H29 -180°; P2-C5-C8-B9 123°; C5-C8-B9-O10 130°                                    28.74

## COC(=O)C[C@@H](NC(C)=O)C(=O)O

conformer  shape                                                                                                                                                     energy above the lowest (kJ/mol)
1          C1-O2-C3-O4 0°; O2-C3-C5-C6 111°; C3-C5-C6-N7 52°; C5-C6-N7-C8 -160°; C6-N7-C8-C9 168°; hydrogen bond N7-H···O4 2.10 Å; hydrogen bond O13-H···O10 1.69 Å  0.00
2          C1-O2-C3-O4 0°; O2-C3-C5-C6 -171°; C3-C5-C6-N7 -63°; C5-C6-N7-C8 -133°; C6-N7-C8-C9 -170°; hydrogen bond N7-H···O4 2.27 Å                                 2.40
3          C1-O2-C3-O4 0°; O2-C3-C5-C6 -174°; C3-C5-C6-N7 -63°; C5-C6-N7-C8 -123°; C6-N7-C8-C9 -177°                                                                 2.68
4          C1-O2-C3-O4 6°; O2-C3-C5-C6 37°; C3-C5-C6-N7 -69°; C5-C6-N7-C8 -158°; C6-N7-C8-C9 179°; hydrogen bond O13-H···O10 1.77 Å                                  4.11
5          C1-O2-C3-O4 1°; O2-C3-C5-C6 -172°; C3-C5-C6-N7 64°; C5-C6-N7-C8 72°; C6-N7-C8-C9 -176°                                                                    7.91

## CCOc1cc(CNCO[C@@H]2CCOCS2)cc(OC)c1

conformer  shape                                                                                                             energy above the lowest (kJ/mol)
1          C1-C2-O3-C4 -74°; C2-O3-C4-C5 169°; C5-C6-C7-N8 -132°; C6-C7-N8-C9 55°; C7-N8-C9-O10 50°; O10 on C11 axial        0.00
2          C1-C2-O3-C4 79°; C2-O3-C4-C5 -176°; C5-C6-C7-N8 135°; C6-C7-N8-C9 -69°; C7-N8-C9-O10 -58°; O10 on C11 equatorial  9.86
3          C1-C2-O3-C4 -180°; C2-O3-C4-C5 179°; C5-C6-C7-N8 -121°; C6-C7-N8-C9 64°; C7-N8-C9-O10 52°; O10 on C11 equatorial  10.90
4          C1-C2-O3-C4 177°; C2-O3-C4-C5 3°; C5-C6-C7-N8 -53°; C6-C7-N8-C9 -64°; C7-N8-C9-O10 -61°; O10 on C11 equatorial    12.75
5          C1-C2-O3-C4 -180°; C2-O3-C4-C5 0°; C5-C6-C7-N8 -48°; C6-C7-N8-C9 178°; C7-N8-C9-O10 59°; O10 on C11 axial         14.10

## CSC(=O)CCC(=O)NC(C)=O

conformer  shape                                                                                                                   energy above the lowest (kJ/mol)
1          C1-S2-C3-O4 1°; S2-C3-C5-C6 -161°; C3-C5-C6-C7 76°; C5-C6-C7-O8 97°; C6-C7-N9-C10 176°; hydrogen bond N9-H···O4 2.14 Å  0.00
2          C1-S2-C3-O4 -1°; S2-C3-C5-C6 167°; C3-C5-C6-C7 -65°; C5-C6-C7-O8 -20°; C6-C7-N9-C10 179°                                0.08
3          C1-S2-C3-O4 1°; S2-C3-C5-C6 -160°; C3-C5-C6-C7 67°; C5-C6-C7-O8 4°; C6-C7-N9-C10 -3°                                    1.46
4          C1-S2-C3-O4 0°; S2-C3-C5-C6 180°; C3-C5-C6-C7 180°; C5-C6-C7-O8 2°; C6-C7-N9-C10 -179°                                  4.55
5          C1-S2-C3-O4 -1°; S2-C3-C5-C6 136°; C3-C5-C6-C7 171°; C5-C6-C7-O8 -2°; C6-C7-N9-C10 0°                                   7.93

## N=COC(F)(F)F

conformer  shape                              energy above the lowest (kJ/mol)
1          N1-C2-O3-C4 180°; C2-O3-C4-F5 61°  0.00
2          N1-C2-O3-C4 -1°; C2-O3-C4-F5 62°   1.99
3          N1-C2-O3-C4 179°; C2-O3-C4-F5 60°  4.21
4          N1-C2-O3-C4 0°; C2-O3-C4-F5 -180°  4.74

## CS(=O)(=O)[C@@H]1[C@@H]2CC[C@]12C(F)F

conformer  shape                                 energy above the lowest (kJ/mol)
1          C1-S2-C5-C6 146°; C8-C9-C10-F11 -80°  0.00
2          C1-S2-C5-C6 140°; C8-C9-C10-F11 41°   1.28
3          C1-S2-C5-C6 -79°; C8-C9-C10-F11 163°  1.35
4          C1-S2-C5-C6 -67°; C8-C9-C10-F11 47°   6.53